## Computed reaction enthalpies from bond strengths (gas phase, 298.15 K, bond dissociation enthalpies in kJ/mol, from a machine-learned potential, ±2 kJ/mol)

NC(=O)c1ccc(F)nn1 + Br → Fc1ccc(Br)nn1 + NC=O; broken C-C in NC(=O)c1ccc(F)nn1 428, Br-H in Br 365; formed C-Br in Fc1ccc(Br)nn1 325, C-H in NC=O 393; ΔH 793 - 718 = 75 kJ/mol

CC(C)COC(=O)C(O)C(C)C + N → NO + CC(C)COC(=O)CC(C)C; broken O-C in CC(C)COC(=O)C(O)C(C)C 384, N-H in N 449; formed O-N in NO 266, C-H in CC(C)COC(=O)CC(C)C 397; ΔH 833 - 663 = 170 kJ/mol

C=CC1CCC(=O)C(NC(C)=O)C1 + [H][H] → C=C + CC(=O)NC1CCCCC1=O; broken C-C in C=CC1CCC(=O)C(NC(C)=O)C1 418, H-H in [H][H] 435; formed C-H in C=C 462, C-H in CC(=O)NC1CCCCC1=O 417; ΔH 853 - 879 = -26 kJ/mol

CSCC(=O)O + C → CCSC + O=CO; broken C-C in CSCC(=O)O 350, C-H in C 438; formed C-C in CCSC 342, C-H in O=CO 412; ΔH 788 - 754 = 34 kJ/mol